**Computed enthalpies of homolysis of O=C(O)CCc1cccc([N+](=O)[O-])c1 (gas phase, 298.15 K, ±0.6 kcal/mol)**

bond: radicals formed, enthalpy of homolysis (kcal/mol)
C-H: O=C(O)CCc1cc[c]c([N+](=O)[O-])c1 + hydrogen atom ([H]), 115.7
C-H: O=C(O)CCc1[c]c([N+](=O)[O-])ccc1 + hydrogen atom ([H]), 115.1
C-H: O=C(O)CCc1[c]ccc([N+](=O)[O-])c1 + hydrogen atom ([H]), 113.4
C-H: O=C(O)CCc1c[c]cc([N+](=O)[O-])c1 + hydrogen atom ([H]), 113.4
O-H: [O]C(=O)CCc1cccc([N+](=O)[O-])c1 + hydrogen atom ([H]), 110.4
C-O: O=[C]CCc1cccc([N+](=O)[O-])c1 + hydroxyl radical ([OH]), 110.1
C-C: [CH2]CC(=O)O + O=[N+]([O-])c1c[c]ccc1, 104.3
C-H: O=C(O)[CH]Cc1cccc([N+](=O)[O-])c1 + hydrogen atom ([H]), 94.7
C-C: O=[C]O + [CH2]Cc1cccc([N+](=O)[O-])c1, 93.8
C-H: O=C(O)C[CH]c1cccc([N+](=O)[O-])c1 + hydrogen atom ([H]), 89.0
C-C: [CH2]C(=O)O + [CH2]c1cccc([N+](=O)[O-])c1, 75.0
C-N: O=C(O)CCc1c[c]ccc1 + O=[N+][O-], 74.0